**Enthalpies of isomers, calculated (gas phase, 298.15 K)**

**C4H4Br2O2 (±0.4 kcal/mol)**

isomer	relative enthalpy (kcal/mol)
O=C1O[C@@H](Br)C[C@@H]1Br	0.0
O=C(CBr)C(=O)CBr	16.2

**C14H25N (±0.2 kcal/mol)**

isomer	relative enthalpy (kcal/mol)
N[C@@H]1CCC[C@@H]1C[C@]12CCCC[C@H]1CC2	0.0
N[C@@H]1CCC[C@H]1C[C@]12CCCC[C@@H]1CC2	9.1
N[C@@H]1CCC[C@@H]1C[C@]12CCCC[C@@H]1CC2	9.9
N[C@@H]1CCC[C@@H]1C[C@@]12CCCC[C@H]1CC2	10.7

**C4H8O4 (±0.4 kcal/mol)**

isomer	relative enthalpy (kcal/mol)
CCC(O)(O)C(=O)O	0.0
CCOC(=O)OCO	8.0
COCCOC(=O)O	17.5
COC[C@@H](O)C(=O)O	18.8
O=C(CCO)C(O)O	21.6
O=C[C@@H](O)[C@H](O)CO	29.0

**C14H26N8O2 (±1 kcal/mol)**

isomer	relative enthalpy (kcal/mol)
NCn1nnc(C[C@@H](N)[C@@H]2CCN(C(=O)NC3CCCC3)CO2)n1	0.0
C[C@@H]1C[C@H]2[C@@H](C[C@@H]1NCn1nnnc1O)[C@H](N(C)C)CN2C(N)=O	4.2